**Computed isomers (gas phase, 298.15 K)**

C9H9ClN4O (±0.011 eV)

isomer	relative enthalpy (eV)
NCc1c[nH]c(Cl)c1/C=C\c1cnno1	0.170
NCc1c[nH]c(Cl)c1/C=C/c1cnno1	0.000

C3H6F3NO3Si (±0.02 eV)

isomer	relative enthalpy (eV)
O=C(O)[C@@H](N[SiH3])OC(F)(F)F	2.221
NC(=O)CO[SiH2]OC(F)(F)F	0.000

C6H9NO4S (±0.01 eV)

isomer	relative enthalpy (eV)
C=CO[C@@H](/C=C\[N+](=O)[O-])[S@](C)=O	0.131
C=CO[C@@H](/C=C\[N+](=O)[O-])[S@@](C)=O	0.088
C=CO[C@@H](/C=C/[N+](=O)[O-])[S@@](C)=O	0.012
C=CO[C@@H](/C=C/[N+](=O)[O-])[S@](C)=O	0.000

C14H9NO (±0.011 eV)

isomer	relative enthalpy (eV)
C#C/C(=C/C=C)C(=O)c1ccc(C#N)cc1	0.087
C#C/C(=C\C=C)C(=O)c1ccc(C#N)cc1	0.000